Distorted molecules, calculated positions (Å), relaxed positions (Å), forces (eV/Å, ±0.009) and work on the way back, half of force times distance (eV). Atoms in the order of the SMILES, hydrogens last

**O=C(O)c1ccc(Br)[nH]1**

13
positions, relaxed positions, forces, work
O -0.176 2.646 -0.063 -0.176 2.646 -0.063 0.029 0.002 -0.012 0.000
C -0.708 1.633 0.332 -0.708 1.633 0.332 0.141 0.034 -0.091 0.000
O -1.852 1.628 1.040 -1.852 1.628 1.040 0.040 -0.027 -0.026 0.000
C -0.185 0.300 0.096 -0.185 0.300 0.096 -1.747 -0.643 1.106 0.000
C -0.626 -0.963 0.438 -0.626 -0.963 0.438 -0.481 -0.604 0.326 0.000
C 0.306 -1.891 -0.076 0.306 -1.891 -0.076 -0.447 -0.657 0.304 0.000
C 1.281 -1.152 -0.712 1.281 -1.152 -0.712 -0.081 -2.465 0.197 0.000
Br 2.810 -1.717 -1.603 2.810 -1.717 -1.603 -0.069 0.159 0.029 0.000
N 0.931 0.088 -0.571 0.984 0.165 -0.608 4.362 6.737 -3.052 0.431
H -2.108 2.554 1.136 -2.108 2.554 1.136 0.014 -0.024 -0.007 0.000
H -1.520 -1.178 0.995 -1.520 -1.178 0.995 -0.010 -0.069 0.007 0.000
H 0.282 -2.962 -0.003 0.282 -2.962 -0.003 -0.054 -0.024 0.044 0.000
H 1.513 0.937 -0.975 1.513 0.937 -0.975 -1.696 -2.419 1.175 0.000

Sum of the work: 0.431 eV. Energy above the relaxed shape: 0.444 eV

**COC(=O)NC(=O)NC(F)(F)F**

17
positions, relaxed positions, forces, work
C 0.603 -2.886 1.691 0.594 -2.920 1.672 -1.048 -2.507 -1.218 0.059
O -0.267 -2.327 0.680 -0.250 -2.315 0.680 0.295 1.089 0.239 0.009
C 0.023 -1.030 0.432 0.031 -1.037 0.425 0.361 -0.082 -0.217 0.002
O 0.945 -0.420 0.941 0.916 -0.406 0.958 -0.741 -0.363 -0.217 0.006
N -0.853 -0.530 -0.523 -0.833 -0.559 -0.525 1.150 -1.204 1.418 0.028
C -0.895 0.699 -1.083 -0.892 0.726 -1.080 0.218 3.065 -0.307 0.041
O -1.723 1.014 -1.908 -1.722 0.989 -1.912 0.151 -0.567 0.036 0.007
N 0.030 1.611 -0.584 0.045 1.594 -0.596 0.922 -1.468 0.955 0.014
C 0.129 2.942 -1.040 0.111 2.926 -1.039 -1.765 -1.571 -0.055 0.028
F -1.015 3.587 -0.795 -1.005 3.606 -0.794 0.234 0.505 0.042 0.006
F 0.358 3.023 -2.325 0.354 3.024 -2.342 0.150 0.182 -1.003 0.008
F 1.114 3.487 -0.408 1.110 3.519 -0.386 1.123 1.136 0.929 0.026
H 1.613 -2.869 1.341 1.630 -2.889 1.350 0.576 0.091 -0.093 0.004
H 0.249 -3.960 1.772 0.245 -3.942 1.755 0.498 1.377 -0.012 0.011
H 0.501 -2.398 2.615 0.492 -2.397 2.618 -0.171 0.758 1.053 0.003
H -1.513 -1.164 -0.876 -1.526 -1.191 -0.891 -0.918 -0.789 -0.460 0.020
H 0.725 1.293 0.136 0.698 1.271 0.106 -1.035 0.348 -1.089 0.026

Sum of the work: 0.300 eV. Energy above the relaxed shape: 0.298 eV

**O=C(O)C(=O)F**

7
positions, relaxed positions, forces, work
O -0.947 1.627 -0.354 -0.978 1.546 -0.266 1.229 -1.435 0.730 0.071
C -0.578 0.515 -0.027 -0.602 0.435 -0.058 -2.564 0.407 -0.876 0.028
O -1.486 -0.462 0.185 -1.396 -0.603 0.197 2.185 -2.115 1.196 0.255
C 0.859 0.029 -0.058 0.878 0.034 -0.053 -1.555 -6.461 1.275 -0.028
O 1.204 -1.170 0.110 1.264 -1.069 0.155 -1.198 4.499 -0.432 0.182
F 1.586 0.960 -0.394 1.680 1.044 -0.304 3.275 2.659 -0.938 0.223
H -0.966 -1.325 0.478 -0.844 -1.386 0.331 -1.372 2.445 -0.956 -0.088

Sum of the work: 0.643 eV. Energy above the relaxed shape: 0.633 eV

**CP(C)CC(=O)NC[N+](=O)[O-]**

22
positions, relaxed positions, forces, work
C -2.730 0.669 -1.601 -2.754 0.677 -1.616 -0.929 -1.204 -1.381 0.017
P -1.097 -0.001 -1.162 -1.107 0.012 -1.169 0.047 0.158 -0.919 0.004
C -1.609 -1.408 -0.171 -1.594 -1.414 -0.131 1.080 0.593 1.650 0.039
C -0.696 1.211 0.134 -0.683 1.223 0.170 0.393 -0.049 1.170 0.023
C 0.560 0.876 0.892 0.598 0.871 0.880 1.068 -0.287 -0.057 0.021
O 0.676 0.795 2.100 0.699 0.783 2.086 -0.391 0.082 -0.410 -0.002
N 1.667 0.676 0.069 1.686 0.674 0.050 -0.608 -0.088 -0.991 0.004
C 2.846 0.141 0.603 2.870 0.159 0.606 1.076 1.097 0.108 0.023
N 2.785 -1.316 0.868 2.793 -1.342 0.889 1.620 -1.300 1.533 0.039
O 3.753 -1.817 1.460 3.762 -1.810 1.458 -0.422 0.911 -0.520 0.002
O 1.830 -1.945 0.527 1.809 -1.956 0.521 -1.556 -0.543 -0.754 0.022
H -3.387 0.791 -0.757 -3.398 0.785 -0.742 -0.200 -0.076 0.491 0.005
H -2.645 1.627 -2.081 -2.642 1.646 -2.101 0.156 0.413 -0.326 0.007
H -3.251 -0.036 -2.343 -3.230 0.000 -2.325 0.791 0.966 1.019 0.035
H -2.315 -1.096 0.593 -2.337 -1.134 0.616 -0.293 -0.110 -0.009 0.005
H -0.729 -1.804 0.359 -0.712 -1.813 0.369 -0.201 0.045 -0.228 -0.003
H -1.990 -2.172 -0.779 -2.004 -2.198 -0.768 -0.672 -1.033 -0.834 0.014
H -1.449 1.286 0.908 -1.470 1.290 0.920 -0.472 0.090 -0.008 0.005
H -0.543 2.181 -0.314 -0.563 2.199 -0.305 -0.075 0.349 -0.281 0.003
H 1.464 0.498 -0.923 1.485 0.478 -0.919 0.141 0.112 0.781 0.002
H 3.712 0.233 -0.082 3.717 0.266 -0.062 -0.588 0.191 0.445 0.006
H 3.058 0.609 1.578 3.077 0.603 1.573 0.035 -0.317 -0.478 0.002

Sum of the work: 0.273 eV. Energy above the relaxed shape: 0.274 eV

**C=C(/C=C\CN)C(F)F**

18
positions, relaxed positions, forces, work
C -1.792 -0.481 -0.213 -1.833 -0.535 -0.173 -7.122 -6.695 5.032 0.427
C -1.060 0.270 -0.870 -0.973 0.216 -0.870 8.639 4.147 -2.655 0.264
C 0.146 1.125 -0.311 0.029 1.123 -0.301 -4.841 -1.118 -2.812 0.270
C 0.730 0.962 0.801 0.792 0.891 0.775 2.117 -4.614 4.014 0.177
C 0.847 -0.410 1.688 0.844 -0.352 1.605 0.435 -0.548 -8.122 0.321
N 2.170 -0.661 2.080 2.235 -0.620 1.974 4.144 1.141 -5.195 0.433
C -0.893 0.151 -2.332 -1.051 0.177 -2.365 -7.282 0.127 -3.218 0.630
F -1.431 1.348 -2.925 -1.308 1.421 -2.856 1.460 0.862 0.597 0.142
F 0.217 -0.115 -2.961 0.141 -0.205 -2.896 1.137 -0.139 0.751 -0.013
H -1.852 -0.561 0.994 -1.866 -0.503 0.905 0.212 0.545 -3.207 0.157
H -2.612 -1.275 -0.767 -2.542 -1.177 -0.677 2.488 2.395 1.510 0.272
H 0.324 1.968 -0.888 0.167 2.055 -0.835 0.269 1.581 -0.934 0.023
H 1.450 1.606 1.146 1.493 1.661 1.079 1.634 1.776 0.563 0.065
H 0.352 -0.169 2.468 0.287 -0.191 2.532 -3.922 0.747 5.509 0.296
H 0.380 -1.255 1.002 0.358 -1.177 1.076 0.497 1.528 1.686 0.117
H 2.270 -1.472 2.586 2.283 -1.406 2.607 -0.069 -2.162 1.602 -0.055
H 2.810 -0.943 1.096 2.764 -0.875 1.150 -2.309 1.219 3.620 0.192
H -1.843 -0.396 -2.791 -1.820 -0.499 -2.734 2.513 -0.791 1.257 0.105

Sum of the work: 3.824 eV. Energy above the relaxed shape: 4.049 eV

**CC(C)(C)/C=C\C(=O)COC(F)(F)F**

27
positions, relaxed positions, forces, work
C 1.930 -0.516 -0.248 1.878 -0.523 -0.248 -2.628 -0.267 0.453 0.069
C 0.831 -1.190 -1.116 0.794 -1.167 -1.115 -1.307 0.573 0.003 0.031
C 0.809 -0.562 -2.537 0.805 -0.561 -2.523 -0.756 -0.145 0.965 0.008
C 1.066 -2.703 -1.247 1.088 -2.665 -1.222 1.404 0.851 1.129 0.046
C -0.594 -1.030 -0.484 -0.585 -1.017 -0.508 0.771 0.985 -0.392 0.015
C -1.238 0.083 0.004 -1.233 0.050 -0.008 -0.900 -3.621 -0.194 0.059
C -0.815 1.413 0.035 -0.793 1.454 0.040 2.955 4.415 -1.769 0.119
O 0.070 1.961 -0.724 0.044 1.963 -0.679 -2.620 -1.810 2.263 0.083
C -1.534 2.394 0.996 -1.529 2.374 1.010 -0.650 -1.237 -0.756 0.005
O -2.107 1.693 2.116 -2.104 1.699 2.134 0.363 -0.101 0.901 0.008
C -1.289 1.529 3.197 -1.272 1.537 3.173 1.025 0.251 -1.743 0.031
F -0.090 0.945 2.836 -0.121 0.952 2.821 -1.146 0.418 0.345 0.017
F -0.971 2.693 3.746 -0.948 2.699 3.749 0.095 0.245 0.171 0.002
F -1.867 0.787 4.088 -1.873 0.782 4.072 -0.371 -0.458 0.223 0.000
H 1.850 -0.934 0.754 1.852 -0.928 0.764 0.274 0.086 0.096 0.001
H 2.853 -0.723 -0.664 2.856 -0.744 -0.677 1.993 -0.478 -0.755 0.013
H 1.791 0.557 -0.206 1.768 0.556 -0.198 -0.043 0.067 0.005 0.000
H 0.061 -1.038 -3.162 0.051 -1.033 -3.153 -0.238 -0.091 -0.038 0.001
H 0.595 0.499 -2.471 0.614 0.509 -2.487 0.105 0.060 -0.071 0.002
H 1.749 -0.739 -2.996 1.781 -0.729 -2.982 0.977 0.003 -0.429 0.013
H 0.331 -3.180 -1.857 0.340 -3.167 -1.838 -0.494 -0.303 -0.328 -0.007
H 1.088 -3.136 -0.225 1.091 -3.135 -0.237 -0.046 -0.054 -0.667 0.004
H 2.064 -2.825 -1.698 2.066 -2.824 -1.677 -0.358 -0.274 0.127 0.001
H -1.149 -1.968 -0.475 -1.147 -1.944 -0.454 -0.061 0.240 0.206 0.005
H -2.231 -0.131 0.453 -2.206 -0.126 0.433 0.777 0.366 -0.303 0.014
H -0.836 3.154 1.295 -0.849 3.162 1.327 0.121 0.369 0.122 0.003
H -2.415 2.809 0.455 -2.369 2.825 0.485 0.759 -0.090 0.440 0.023

Sum of the work: 0.564 eV. Energy above the relaxed shape: 0.574 eV